Enthalpies of homolysis of CC(=O)Oc1nccc(-c2ccccc2)n1, calculated (isolated molecules, 298.15 K, from a machine-learned potential, ±0.6 kcal/mol)

bond,radicals formed,enthalpy of homolysis (kcal/mol)
C-C,CC(=O)Oc1n[c]ccn1 + phenyl radical ([c]1ccccc1),115.5
C-H,CC(=O)Oc1nc[c]c(-c2ccccc2)n1 + hydrogen atom ([H]),114.2
C-H,CC(=O)Oc1nccc(-c2cc[c]cc2)n1 + hydrogen atom ([H]),112.9
C-H,CC(=O)Oc1nccc(-c2c[c]ccc2)n1 + hydrogen atom ([H]),112.8
C-H,CC(=O)Oc1nccc(-c2[c]cccc2)n1 + hydrogen atom ([H]),111.7
C-H,CC(=O)Oc1n[c]cc(-c2ccccc2)n1 + hydrogen atom ([H]),108.0
C-O,CC([O])=O + [c]1nccc(-c2ccccc2)n1,101.0
C-H,[CH2]C(=O)Oc1nccc(-c2ccccc2)n1 + hydrogen atom ([H]),98.7
C-C,methyl radical ([CH3]) + O=[C]Oc1nccc(-c2ccccc2)n1,93.0
C-O,acetyl radical (C[C]=O) + [O]c1nccc(-c2ccccc2)n1,86.8